Electron affinities of radicals, calculated (isolated molecules, 298.15 K, ±1.9 kJ/mol):

{"radical": "[NH]CCC#CCBr", "anion": "[NH-]CCC#CCBr", "electron_affinity_kj_per_mol": 109}
{"radical": "[NH]CCC#CCC=O", "anion": "[NH-]CCC#CCC=O", "electron_affinity_kj_per_mol": 106}
{"radical": "NCCC#C[CH]C=O", "anion": "NCCC#C[CH-]C=O", "electron_affinity_kj_per_mol": 210}
{"radical": "[NH]CCC#CCF", "anion": "[NH-]CCC#CCF", "electron_affinity_kj_per_mol": 105}
{"radical": "[NH]CCC#CCO", "anion": "[NH-]CCC#CCO", "electron_affinity_kj_per_mol": 105}
{"radical": "NCCC#CC[O]", "anion": "NCCC#CC[O-]", "electron_affinity_kj_per_mol": 215}
{"radical": "[O]C(=O)CC#CCC(F)(F)F", "anion": "O=C([O-])CC#CCC(F)(F)F", "electron_affinity_kj_per_mol": 365}
{"radical": "O=C(O)[CH]C#CCC(F)(F)F", "anion": "O=C(O)[CH-]C#CCC(F)(F)F", "electron_affinity_kj_per_mol": 232}
{"radical": "[O]C(=O)CC#CCCc1ccccc1", "anion": "O=C([O-])CC#CCCc1ccccc1", "electron_affinity_kj_per_mol": 363}
{"radical": "O=C(O)[CH]C#CCCc1ccccc1", "anion": "O=C(O)[CH-]C#CCCc1ccccc1", "electron_affinity_kj_per_mol": 203}
{"radical": "[O]C(=O)CC#CCO", "anion": "O=C([O-])CC#CCO", "electron_affinity_kj_per_mol": 375}
{"radical": "O=C(O)[CH]C#CCO", "anion": "O=C(O)[CH-]C#CCO", "electron_affinity_kj_per_mol": 229}